Calculated positions (Å), relaxed molecules. Atoms in no particular order

atom,x (Å),y (Å),z (Å)
Br1,1.761,1.333,-1.015
C2,0.373,-1.099,-2.753
H3,0.397,-2.109,-3.157
H4,-0.561,-1.722,-0.917
C5,-0.686,1.103,1.514
H6,-1.089,1.825,3.464
C7,-0.602,0.968,3.012
H8,-0.659,0.799,-0.996
C9,0.161,0.218,-0.588
O10,-1.321,1.971,0.953
H11,-1.100,0.055,3.334
H12,1.260,-0.572,-3.096
H13,0.639,-0.451,1.320
H14,0.437,0.924,3.337
H15,1.195,-1.636,-0.829
C16,0.309,-1.142,-1.236
H17,-0.502,-0.594,-3.161
N18,-0.010,0.128,0.813

Bonds of each atom but hydrogen, with their lengths:
Br1: C9 1.996
C2: H3 1.088, H12 1.087, C16 1.519, H17 1.090
C5: C7 1.506, O10 1.213, N18 1.378
C7: C5 1.506, H6 1.084, H11 1.089, H14 1.090
C9: Br1 1.996, H8 1.085, C16 1.514, N18 1.414
O10: C5 1.213
C16: C2 1.519, H4 1.093, C9 1.514, H15 1.093
N18: C5 1.378, C9 1.414, H13 1.007

Double bond: C5=O10

SMILES: CC[C@H](Br)NC(C)=O

Atoms in the order of the SMILES: C2, C16, C9, Br1, N18, C5, C7, O10

atom,x (Å),y (Å),z (Å)
C1,3.227,0.242,0.000
H2,4.301,0.152,0.022
H3,0.859,0.717,-0.849
H4,-3.364,-1.005,-1.224
C5,-2.751,-1.878,-0.999
C6,0.286,1.077,1.202
C7,2.504,-0.846,0.265
C8,0.384,0.165,-0.033
C9,-1.368,-1.539,-0.582
H10,2.807,1.207,-0.235
F11,-3.376,-2.591,-0.021
H12,-1.663,0.534,-0.697
F13,-2.732,-2.677,-2.101
H14,-0.282,0.554,1.972
H15,-0.708,-2.366,-0.365
O16,1.153,-0.981,0.278
H17,2.967,-1.791,0.507
C18,-0.350,2.350,0.877
C19,-0.974,-0.274,-0.476
H20,1.288,1.254,1.591
H21,-1.334,4.310,0.306
C22,-0.875,3.388,0.563

Bonds of each atom but hydrogen, with their lengths:
C1: H2 1.078, C7 1.333, H10 1.078
C5: H4 1.090, C9 1.484, F11 1.362, F13 1.361
C6: C8 1.538, H14 1.090, C18 1.460, H20 1.089
C7: C1 1.333, O16 1.358, H17 1.080
C8: H3 1.094, C6 1.538, O16 1.415, C19 1.494
C9: C5 1.484, H15 1.080, C19 1.329
F11: C5 1.362
F13: C5 1.361
O16: C7 1.358, C8 1.415
C18: C6 1.460, C22 1.205
C19: C8 1.494, C9 1.329, H12 1.085
C22: C18 1.205, H21 1.062

Double bonds: C1=C7, C9=C19
Triple bond: C18#C22

SMILES: C#CC[C@H](/C=C/C(F)F)OC=C

Atoms in the order of the SMILES: C22, C18, C6, C8, C19, C9, C5, F11, F13, O16, C7, C1

atom,x (Å),y (Å),z (Å)
H1,0.218,-1.875,2.611
H2,1.167,-0.241,-3.183
H3,-0.878,0.122,3.335
H4,-1.882,0.851,2.066
C5,0.651,0.346,-2.426
C6,-0.191,-0.240,1.344
C7,-0.094,0.335,-0.027
H8,1.227,1.259,-2.255
H9,-1.027,1.255,-2.327
H10,-0.007,-1.366,-1.306
C11,0.294,-1.458,1.616
O12,-0.557,1.444,-0.242
H13,-0.342,1.573,2.467
H14,0.770,-2.067,0.862
H15,1.566,-0.755,-0.816
O16,-0.624,0.647,-2.953
C17,-0.861,0.621,2.370
C18,0.567,-0.453,-1.137

Bonds of each atom but hydrogen, with their lengths:
C5: H2 1.088, H8 1.093, O16 1.412, C18 1.519
C6: C7 1.490, C11 1.339, C17 1.498
C7: C6 1.490, O12 1.221, C18 1.513
C11: H1 1.082, C6 1.339, H14 1.080
O12: C7 1.221
O16: C5 1.412, H9 0.961
C17: H3 1.087, H4 1.090, C6 1.498, H13 1.089
C18: C5 1.519, C7 1.513, H10 1.092, H15 1.092

Double bonds: C6=C11, C7=O12

SMILES: C=C(C)C(=O)CCO

Atoms in the order of the SMILES: C11, C6, C17, C7, O12, C18, C5, O16

atom,x (Å),y (Å),z (Å)
O1,0.261,-0.648,1.595
H2,-0.951,-1.933,2.528
H3,2.487,1.265,-2.733
H4,3.161,2.046,-0.476
C5,0.415,-0.652,-0.841
C6,0.798,-0.203,0.417
N7,-2.324,0.308,1.353
H8,-2.611,2.261,0.788
C9,2.018,0.853,-1.852
C10,2.394,1.292,-0.583
H11,-0.358,-1.394,-0.969
C12,-2.093,-1.033,0.996
C13,-2.396,1.235,0.523
H14,0.729,-0.462,-2.948
F15,-2.212,1.090,-0.789
O16,-2.923,-1.730,0.474
H17,-0.509,-2.453,0.894
C18,1.033,-0.115,-1.971
H19,2.067,1.097,1.539
C20,-0.775,-1.592,1.509
C21,1.790,0.770,0.547

Bonds of each atom but hydrogen, with their lengths:
O1: C6 1.369, C20 1.404
C5: C6 1.390, H11 1.079, C18 1.395
C6: O1 1.369, C5 1.390, C21 1.396
N7: C12 1.407, C13 1.246
C9: H3 1.080, C10 1.394, C18 1.386
C10: H4 1.081, C9 1.394, C21 1.384
C12: N7 1.407, O16 1.203, C20 1.521
C13: N7 1.246, H8 1.081, F15 1.333
F15: C13 1.333
O16: C12 1.203
C18: C5 1.395, C9 1.386, H14 1.080
C20: O1 1.404, H2 1.089, C12 1.521, H17 1.091
C21: C6 1.396, C10 1.384, H19 1.081

Double bonds: N7=C13, C12=O16
Aromatic bonds: C5:C6, C5:C18, C6:C21, C9:C10, C9:C18, C10:C21

SMILES: O=C(COc1ccccc1)/N=C\F

Atoms in the order of the SMILES: O16, C12, C20, O1, C6, C5, C18, C9, C10, C21, N7, C13, F15